## Bonds broken and formed, calculated (gas phase, 298.15 K, bond dissociation enthalpies in kcal/mol, ±0.6 kcal/mol)

NC(CCO)C[N+](=O)[O-] + hydrogen fluoride (F) -> NC(CF)CCO + O=[NH+][O-]
Broken: C-N in NC(CCO)C[N+](=O)[O-] 60.1, F-H in hydrogen fluoride (F) 136.3
Formed: C-F in NC(CF)CCO 113.8, N-H in O=[NH+][O-] 70.4
ΔH = 196.4 - 184.2 = 12.2 kcal/mol

COC(=O)c1c[nH]c2cc(C(=O)O)ccc12 + chlorine (ClCl) -> hydrogen chloride (Cl) + COC(=O)c1c[nH]c2cc(C(=O)O)c(Cl)cc12
Broken: H-C in COC(=O)c1c[nH]c2cc(C(=O)O)ccc12 114.1, Cl-Cl in chlorine (ClCl) 57.8
Formed: H-Cl in hydrogen chloride (Cl) 103.0, C-Cl in COC(=O)c1c[nH]c2cc(C(=O)O)c(Cl)cc12 91.6
ΔH = 171.9 - 194.6 = -22.7 kcal/mol